# Effects of one substituent (calculated, gas phase, 298.15 K, ±2 kJ/mol)

## Addition of methanol to the carbonyl group with CO

{"substituent": "nitro", "molecule": "O=C(O)CC(=O)C[N+](=O)[O-]", "product": "COC(O)(CC(=O)O)C[N+](=O)[O-]", "reaction_enthalpy_kj_per_mol": -65}
{"substituent": "chloro", "molecule": "O=C(O)CC(=O)CCl", "product": "COC(O)(CCl)CC(=O)O", "reaction_enthalpy_kj_per_mol": -60}
{"substituent": "cyano", "molecule": "N#CCC(=O)CC(=O)O", "product": "COC(O)(CC#N)CC(=O)O", "reaction_enthalpy_kj_per_mol": -58}
{"substituent": "diazomethyl", "molecule": "[N-]=[N+]=CCC(=O)CC(=O)O", "product": "COC(O)(CC=[N+]=[N-])CC(=O)O", "reaction_enthalpy_kj_per_mol": -58}
{"substituent": "ethynyl", "molecule": "C#CCC(=O)CC(=O)O", "product": "C#CCC(O)(CC(=O)O)OC", "reaction_enthalpy_kj_per_mol": -57}
{"substituent": "methylsulfonyl", "molecule": "CS(=O)(=O)CC(=O)CC(=O)O", "product": "COC(O)(CC(=O)O)CS(C)(=O)=O", "reaction_enthalpy_kj_per_mol": -57}
{"substituent": "methoxycarbonyl", "molecule": "COC(=O)CC(=O)CC(=O)O", "product": "COC(=O)CC(O)(CC(=O)O)OC", "reaction_enthalpy_kj_per_mol": -55}
{"substituent": "acetoxy", "molecule": "CC(=O)OCC(=O)CC(=O)O", "product": "COC(O)(COC(C)=O)CC(=O)O", "reaction_enthalpy_kj_per_mol": -55}
{"substituent": "carbamoyl", "molecule": "NC(=O)CC(=O)CC(=O)O", "product": "COC(O)(CC(N)=O)CC(=O)O", "reaction_enthalpy_kj_per_mol": -55}
{"substituent": "bromo", "molecule": "O=C(O)CC(=O)CBr", "product": "COC(O)(CBr)CC(=O)O", "reaction_enthalpy_kj_per_mol": -55}
{"substituent": "methoxy", "molecule": "COCC(=O)CC(=O)O", "product": "COCC(O)(CC(=O)O)OC", "reaction_enthalpy_kj_per_mol": -53}
{"substituent": "cyclopropyl", "molecule": "O=C(O)CC(=O)CC1CC1", "product": "COC(O)(CC(=O)O)CC1CC1", "reaction_enthalpy_kj_per_mol": -53}
{"substituent": "mercapto", "molecule": "O=C(O)CC(=O)CS", "product": "COC(O)(CS)CC(=O)O", "reaction_enthalpy_kj_per_mol": -53}
{"substituent": "amino", "molecule": "NCC(=O)CC(=O)O", "product": "COC(O)(CN)CC(=O)O", "reaction_enthalpy_kj_per_mol": -52}
{"substituent": "dimethylamino", "molecule": "CN(C)CC(=O)CC(=O)O", "product": "COC(O)(CC(=O)O)CN(C)C", "reaction_enthalpy_kj_per_mol": -49}
{"substituent": "benzyl", "molecule": "O=C(O)CC(=O)CCc1ccccc1", "product": "COC(O)(CCc1ccccc1)CC(=O)O", "reaction_enthalpy_kj_per_mol": -47}
{"substituent": "hydroxymethyl", "molecule": "O=C(O)CC(=O)CCO", "product": "COC(O)(CCO)CC(=O)O", "reaction_enthalpy_kj_per_mol": -40}
{"substituent": "isopropyl", "molecule": "CC(C)CC(=O)CC(=O)O", "product": "COC(O)(CC(=O)O)CC(C)C", "reaction_enthalpy_kj_per_mol": -39}
{"substituent": "aminomethyl", "molecule": "NCCC(=O)CC(=O)O", "product": "COC(O)(CCN)CC(=O)O", "reaction_enthalpy_kj_per_mol": -39}
{"substituent": "tert-butyl", "molecule": "CC(C)(C)CC(=O)CC(=O)O", "product": "COC(O)(CC(=O)O)CC(C)(C)C", "reaction_enthalpy_kj_per_mol": -28}

## Bond dissociation enthalpy

{"substituent": "formyl", "molecule": "O=CC(F)NC(=O)c1ccccc1", "product": "O=C[C](F)NC(=O)c1ccccc1 + [H]", "bond_dissociation_enthalpy_kj_per_mol": 362}
{"substituent": "phenyl", "molecule": "O=C(NC(F)c1ccccc1)c1ccccc1", "product": "O=C(N[C](F)c1ccccc1)c1ccccc1 + [H]", "bond_dissociation_enthalpy_kj_per_mol": 382}
{"substituent": "ethynyl", "molecule": "C#CC(F)NC(=O)c1ccccc1", "product": "C#C[C](F)NC(=O)c1ccccc1 + [H]", "bond_dissociation_enthalpy_kj_per_mol": 383}
{"substituent": "methoxycarbonyl", "molecule": "COC(=O)C(F)NC(=O)c1ccccc1", "product": "COC(=O)[C](F)NC(=O)c1ccccc1 + [H]", "bond_dissociation_enthalpy_kj_per_mol": 388}
{"substituent": "amino", "molecule": "NC(F)NC(=O)c1ccccc1", "product": "N[C](F)NC(=O)c1ccccc1 + [H]", "bond_dissociation_enthalpy_kj_per_mol": 407}
{"substituent": "dimethylamino", "molecule": "CN(C)C(F)NC(=O)c1ccccc1", "product": "CN(C)[C](F)NC(=O)c1ccccc1 + [H]", "bond_dissociation_enthalpy_kj_per_mol": 410}
{"substituent": "cyclopropyl", "molecule": "O=C(NC(F)C1CC1)c1ccccc1", "product": "O=C(N[C](F)C1CC1)c1ccccc1 + [H]", "bond_dissociation_enthalpy_kj_per_mol": 410}
{"substituent": "methyl", "molecule": "CC(F)NC(=O)c1ccccc1", "product": "C[C](F)NC(=O)c1ccccc1 + [H]", "bond_dissociation_enthalpy_kj_per_mol": 411}
{"substituent": "ethyl", "molecule": "CCC(F)NC(=O)c1ccccc1", "product": "CC[C](F)NC(=O)c1ccccc1 + [H]", "bond_dissociation_enthalpy_kj_per_mol": 411}
{"substituent": "methylthio", "molecule": "CSC(F)NC(=O)c1ccccc1", "product": "CS[C](F)NC(=O)c1ccccc1 + [H]", "bond_dissociation_enthalpy_kj_per_mol": 411}
{"substituent": "H", "molecule": "O=C(NCF)c1ccccc1", "product": "O=C(N[CH]F)c1ccccc1 + [H]", "bond_dissociation_enthalpy_kj_per_mol": 412}
{"substituent": "benzyl", "molecule": "O=C(NC(F)Cc1ccccc1)c1ccccc1", "product": "O=C(N[C](F)Cc1ccccc1)c1ccccc1 + [H]", "bond_dissociation_enthalpy_kj_per_mol": 413}
{"substituent": "isopropyl", "molecule": "CC(C)C(F)NC(=O)c1ccccc1", "product": "CC(C)[C](F)NC(=O)c1ccccc1 + [H]", "bond_dissociation_enthalpy_kj_per_mol": 413}
{"substituent": "acetamido", "molecule": "CC(=O)NC(F)NC(=O)c1ccccc1", "product": "CC(=O)N[C](F)NC(=O)c1ccccc1 + [H]", "bond_dissociation_enthalpy_kj_per_mol": 417}
{"substituent": "bromo", "molecule": "O=C(NC(F)Br)c1ccccc1", "product": "O=C(N[C](F)Br)c1ccccc1 + [H]", "bond_dissociation_enthalpy_kj_per_mol": 419}
{"substituent": "aminomethyl", "molecule": "NCC(F)NC(=O)c1ccccc1", "product": "NC[C](F)NC(=O)c1ccccc1 + [H]", "bond_dissociation_enthalpy_kj_per_mol": 420}
{"substituent": "chloro", "molecule": "O=C(NC(F)Cl)c1ccccc1", "product": "O=C(N[C](F)Cl)c1ccccc1 + [H]", "bond_dissociation_enthalpy_kj_per_mol": 421}
{"substituent": "tert-butyl", "molecule": "CC(C)(C)C(F)NC(=O)c1ccccc1", "product": "CC(C)(C)[C](F)NC(=O)c1ccccc1 + [H]", "bond_dissociation_enthalpy_kj_per_mol": 424}
{"substituent": "methoxy", "molecule": "COC(F)NC(=O)c1ccccc1", "product": "CO[C](F)NC(=O)c1ccccc1 + [H]", "bond_dissociation_enthalpy_kj_per_mol": 425}
{"substituent": "trifluoromethyl", "molecule": "O=C(NC(F)C(F)(F)F)c1ccccc1", "product": "O=C(N[C](F)C(F)(F)F)c1ccccc1 + [H]", "bond_dissociation_enthalpy_kj_per_mol": 436}

## Deprotonation enthalpy

{"substituent": "phosphono", "molecule": "O=C(Cc1ccccc1)CP(=O)(O)O", "product": "O=C([CH-]P(=O)(O)O)Cc1ccccc1", "deprotonation_enthalpy_kj_per_mol": 1380}
{"substituent": "methylsulfonyl", "molecule": "CS(=O)(=O)CC(=O)Cc1ccccc1", "product": "CS(=O)(=O)[CH-]C(=O)Cc1ccccc1", "deprotonation_enthalpy_kj_per_mol": 1410}
{"substituent": "methoxycarbonyl", "molecule": "COC(=O)CC(=O)Cc1ccccc1", "product": "COC(=O)[CH-]C(=O)Cc1ccccc1", "deprotonation_enthalpy_kj_per_mol": 1416}
{"substituent": "carboxymethyl", "molecule": "O=C(O)CCC(=O)Cc1ccccc1", "product": "O=C(O)C[CH-]C(=O)Cc1ccccc1", "deprotonation_enthalpy_kj_per_mol": 1419}
{"substituent": "ethynyl", "molecule": "C#CCC(=O)Cc1ccccc1", "product": "C#C[CH-]C(=O)Cc1ccccc1", "deprotonation_enthalpy_kj_per_mol": 1444}
{"substituent": "azido", "molecule": "[N-]=[N+]=NCC(=O)Cc1ccccc1", "product": "[N-]=[N+]=N[CH-]C(=O)Cc1ccccc1", "deprotonation_enthalpy_kj_per_mol": 1455}
{"substituent": "vinyl", "molecule": "C=CCC(=O)Cc1ccccc1", "product": "C=C[CH-]C(=O)Cc1ccccc1", "deprotonation_enthalpy_kj_per_mol": 1457}
{"substituent": "4-aminophenyl", "molecule": "Nc1ccc(CC(=O)Cc2ccccc2)cc1", "product": "Nc1ccc([CH-]C(=O)Cc2ccccc2)cc1", "deprotonation_enthalpy_kj_per_mol": 1467}
{"substituent": "dimethoxyphosphoryloxy", "molecule": "COP(=O)(OC)OCC(=O)Cc1ccccc1", "product": "COP(=O)(OC)O[CH-]C(=O)Cc1ccccc1", "deprotonation_enthalpy_kj_per_mol": 1469}
{"substituent": "acetoxy", "molecule": "CC(=O)OCC(=O)Cc1ccccc1", "product": "CC(=O)O[CH-]C(=O)Cc1ccccc1", "deprotonation_enthalpy_kj_per_mol": 1475}
{"substituent": "hydroxymethyl", "molecule": "O=C(CCO)Cc1ccccc1", "product": "O=C([CH-]CO)Cc1ccccc1", "deprotonation_enthalpy_kj_per_mol": 1481}
{"substituent": "aminomethyl", "molecule": "NCCC(=O)Cc1ccccc1", "product": "NC[CH-]C(=O)Cc1ccccc1", "deprotonation_enthalpy_kj_per_mol": 1497}
{"substituent": "tert-butyl", "molecule": "CC(C)(C)CC(=O)Cc1ccccc1", "product": "CC(C)(C)[CH-]C(=O)Cc1ccccc1", "deprotonation_enthalpy_kj_per_mol": 1501}
{"substituent": "amino", "molecule": "NCC(=O)Cc1ccccc1", "product": "N[CH-]C(=O)Cc1ccccc1", "deprotonation_enthalpy_kj_per_mol": 1506}
{"substituent": "methoxy", "molecule": "COCC(=O)Cc1ccccc1", "product": "CO[CH-]C(=O)Cc1ccccc1", "deprotonation_enthalpy_kj_per_mol": 1506}
{"substituent": "cyclopropyl", "molecule": "O=C(Cc1ccccc1)CC1CC1", "product": "O=C([CH-]C1CC1)Cc1ccccc1", "deprotonation_enthalpy_kj_per_mol": 1507}
{"substituent": "dimethylamino", "molecule": "CN(C)CC(=O)Cc1ccccc1", "product": "CN(C)[CH-]C(=O)Cc1ccccc1", "deprotonation_enthalpy_kj_per_mol": 1509}
{"substituent": "isopropyl", "molecule": "CC(C)CC(=O)Cc1ccccc1", "product": "CC(C)[CH-]C(=O)Cc1ccccc1", "deprotonation_enthalpy_kj_per_mol": 1510}
{"substituent": "methyl", "molecule": "CCC(=O)Cc1ccccc1", "product": "C[CH-]C(=O)Cc1ccccc1", "deprotonation_enthalpy_kj_per_mol": 1518}
{"substituent": "H", "molecule": "CC(=O)Cc1ccccc1", "product": "[CH2-]C(=O)Cc1ccccc1", "deprotonation_enthalpy_kj_per_mol": 1520}